Conformers, computed (gas phase, atoms numbered as in the SMILES, hydrogens last, machine-learned potential, ±0.4 kJ/mol):

C=C[C@@H](CO)C[C@H](C=C)[S@@](C)=O:

conformer: shape | ΔE (kJ/mol)
1: C1-C2-C3-C4 123°; C2-C3-C4-O5 64°; C3-C4-O5-H19 85°; C2-C3-C6-C7 172°; C3-C6-C7-C8 -116°; hydrogen bond O5-H···O12 1.88 Å | 0.0
2: C1-C2-C3-C4 106°; C2-C3-C4-O5 -61°; C3-C4-O5-H19 50°; C2-C3-C6-C7 175°; C3-C6-C7-C8 -62° | 8.2
3: C1-C2-C3-C4 102°; C2-C3-C4-O5 -63°; C3-C4-O5-H19 52°; C2-C3-C6-C7 61°; C3-C6-C7-C8 44° | 9.5
4: C1-C2-C3-C4 -113°; C2-C3-C4-O5 -162°; C3-C4-O5-H19 179°; C2-C3-C6-C7 169°; C3-C6-C7-C8 -68° | 14.4
5: C1-C2-C3-C4 119°; C2-C3-C4-O5 63°; C3-C4-O5-H19 -77°; C2-C3-C6-C7 63°; C3-C6-C7-C8 -160° | 16.4

NC[C@@]1(C=O)CCO[C@](N)(F)N1:

1: H13-N1-C2-C3 -155°; N1-C2-C3-C4 171°; C2-C3-C4-O5 95°; O8-C9-N10-H22 -48°; C2 on C3 equatorial; C4 on C3 axial; N10 on C9 equatorial; F11 on C9 axial; hydrogen bond N12-H···N1 2.28 Å | 0.0
2: H13-N1-C2-C3 157°; N1-C2-C3-C4 61°; C2-C3-C4-O5 23°; O8-C9-N10-H22 60°; C2 on C3 equatorial; C4 on C3 axial; N10 on C9 equatorial; F11 on C9 axial | 6.4
3: H13-N1-C2-C3 -64°; N1-C2-C3-C4 -65°; C2-C3-C4-O5 93°; O8-C9-N10-H22 59°; C2 on C3 equatorial; C4 on C3 axial; N10 on C9 equatorial; F11 on C9 axial | 7.4
4: H13-N1-C2-C3 -72°; N1-C2-C3-C4 -62°; C2-C3-C4-O5 112°; O8-C9-N10-H22 -46°; C2 on C3 equatorial; C4 on C3 axial; N10 on C9 equatorial; F11 on C9 axial | 10.5
5: H13-N1-C2-C3 66°; N1-C2-C3-C4 68°; C2-C3-C4-O5 -85°; O8-C9-N10-H22 61°; C2 on C3 equatorial; C4 on C3 axial; N10 on C9 equatorial; F11 on C9 axial | 12.4